# Calculated enthalpies of homolysis of CCC1=CCCC1C(F)(F)F (isolated molecules, 298.15 K, ±0.02 eV)

bond	radicals formed	enthalpy of homolysis (eV)
C-C	methyl radical ([CH3]) + [CH2]C1=CCCC1C(F)(F)F	3.281
C-C	ethyl radical ([CH2]C) + FC(F)(F)C1[C]=CCC1	4.590
C-C	CCC1=CCC[CH]1 + F[C](F)F	3.767
C-F	CCC1=CCCC1[C](F)F + fluorine atom ([F])	5.523
C-H	[CH2]CC1=CCCC1C(F)(F)F + hydrogen atom ([H])	4.410
C-H	C[CH]C1=CCCC1C(F)(F)F + hydrogen atom ([H])	3.698
C-H	CCC1=[C]CCC1C(F)(F)F + hydrogen atom ([H])	4.947
C-H	CCC1=C[CH]CC1C(F)(F)F + hydrogen atom ([H])	3.685
C-H	CCC1=CC[CH]C1C(F)(F)F + hydrogen atom ([H])	4.245
C-H	CCC1=CCC[C]1C(F)(F)F + hydrogen atom ([H])	3.771